Distorted molecules: computed positions (Å), displacements from the relaxed shape (Å), forces (kcal/mol/Å, ±0.2) and work on the way back, half of force times distance (kcal/mol); atoms in the order of the SMILES, hydrogens last

**C=C(C)N(OC(F)(F)F)C(=O)O**

atom	x (Å)	y (Å)	z (Å)	dx (Å)	dy (Å)	dz (Å)	Fx (kcal/mol/Å)	Fy (kcal/mol/Å)	Fz (kcal/mol/Å)	work (kcal/mol)
C1	-0.712	1.815	-0.708	0.000	0.000	0.000	1.4	-1.1	0.0	0.0
C2	0.122	1.079	0.024	0.000	0.000	0.000	-0.8	2.5	0.1	0.0
C3	0.980	1.623	1.123	0.000	0.000	0.000	0.0	-0.5	-0.1	0.0
N4	0.166	-0.347	-0.129	0.000	0.000	0.000	3.2	1.0	0.8	0.0
O5	-0.900	-0.868	-0.881	0.000	0.000	0.000	-17.0	3.1	20.8	0.0
C6	-1.807	-1.466	-0.043	0.000	0.000	0.000	-18.7	30.0	30.3	0.0
F7	-2.780	-1.894	-0.820	0.000	0.000	0.000	5.1	14.8	20.8	0.0
F8	-2.397	-0.449	1.026	-0.098	0.169	0.177	42.0	-74.2	-76.1	15.1
F9	-1.290	-2.489	0.617	0.000	0.000	0.000	-13.5	25.1	3.8	0.0
C10	1.372	-1.003	-0.361	0.000	0.000	0.000	2.5	0.7	0.3	0.0
O11	2.444	-0.535	-0.084	0.000	0.000	0.000	-2.3	-1.0	-0.6	0.0
O12	1.183	-2.226	-0.869	0.000	0.000	0.000	-0.5	-0.3	0.0	0.0
H13	-0.776	2.874	-0.515	0.000	0.000	0.000	-0.2	-0.2	0.1	0.0
H14	-1.337	1.388	-1.474	0.000	0.000	0.000	-0.6	0.3	-0.1	0.0
H15	2.031	1.616	0.849	0.000	0.000	0.000	-0.1	0.0	0.1	0.0
H16	0.669	2.641	1.340	0.000	0.000	0.000	-0.1	-0.2	-0.2	0.0
H17	0.868	1.018	2.022	0.000	0.000	0.000	-0.2	0.1	0.2	0.0
H18	2.067	-2.606	-0.938	0.000	0.000	0.000	-0.1	-0.1	-0.3	0.0

Sum of the work: 15.1 kcal/mol. Energy above the relaxed shape: 19.7 kcal/mol

**Nc1ccc([C@@H]2N[C@H]2[C@H]2CO2)cc1**

atom	x (Å)	y (Å)	z (Å)	dx (Å)	dy (Å)	dz (Å)	Fx (kcal/mol/Å)	Fy (kcal/mol/Å)	Fz (kcal/mol/Å)	work (kcal/mol)
N1	1.044	-0.470	4.570	-0.017	0.010	0.004	29.0	-8.0	-8.5	0.3
C2	0.703	-0.395	3.222	0.039	0.012	-0.004	-69.5	11.6	15.7	1.3
C3	1.575	-0.581	2.195	-0.011	0.034	-0.003	41.4	-13.3	-4.2	0.4
C4	1.174	-0.609	0.881	-0.007	-0.004	0.010	1.9	3.9	-18.4	0.1
C5	-0.157	-0.386	0.564	-0.004	-0.002	0.031	-7.7	-7.7	-45.1	0.7
C6	-0.635	-0.366	-0.871	-0.041	-0.036	0.011	116.1	26.8	17.6	2.8
N7	0.325	-0.883	-1.904	-0.001	-0.020	0.000	0.1	9.9	24.1	0.1
C8	0.072	0.546	-1.847	0.023	-0.025	0.024	-39.4	5.5	-17.8	0.7
C9	-0.793	1.171	-2.957	-0.019	-0.003	0.000	32.2	-6.4	14.2	0.3
C10	-0.552	0.801	-4.355	0.020	-0.002	0.002	5.4	-10.6	22.4	-0.1
O11	-1.667	0.309	-3.618	0.010	0.030	-0.012	-16.4	-21.4	-0.1	0.4
C12	-1.092	-0.179	1.551	-0.020	0.007	-0.010	35.8	-4.9	40.0	0.6
C13	-0.665	-0.194	2.890	0.009	0.001	-0.002	-5.1	1.6	-3.3	0.0
H14	2.031	-0.285	4.694	0.000	-0.026	-0.022	-6.1	-0.4	8.4	0.1
H15	0.468	0.034	5.211	-0.005	-0.009	0.017	-4.1	5.9	0.9	0.0
H16	2.616	-0.796	2.414	-0.008	0.005	-0.030	-0.3	2.7	1.3	0.0
H17	1.909	-0.788	0.087	0.012	-0.003	0.005	-10.1	0.8	7.9	0.0
H18	-1.611	-0.501	-1.052	0.037	0.015	0.000	-78.5	-13.8	-13.1	1.6
H19	-0.249	-1.273	-2.620	-0.007	0.003	0.020	-8.9	-7.9	-18.1	0.2
H20	0.874	1.193	-1.530	-0.004	0.015	-0.001	4.8	-3.2	5.9	0.0
H21	-1.203	2.149	-2.789	-0.008	-0.001	-0.046	-1.0	8.0	8.0	0.2
H22	0.211	0.080	-4.580	0.016	0.002	0.019	4.0	-5.1	-1.5	0.0
H23	-0.834	1.470	-5.102	0.013	-0.024	0.040	-4.9	22.4	-27.8	0.9
H24	-2.095	-0.035	1.283	0.020	-0.012	-0.038	-28.6	4.5	-2.1	0.3
H25	-1.410	-0.068	3.688	-0.006	-0.020	0.012	9.9	-0.9	-6.7	0.1

Sum of the work: 10.9 kcal/mol. Energy above the relaxed shape: 10.7 kcal/mol